Enthalpies of homolysis of CC#CC=CC(=O)Cc1ccc(C#N)cc1, computed (isolated molecules, 298.15 K, some bonds left out, ±3 kJ/mol):

bond: radicals formed | enthalpy of homolysis (kJ/mol)
C-C: [C]#CC + [CH]=CC(=O)Cc1ccc(C#N)cc1 | 577
C-C: CC#CC=CC(=O)Cc1cc[c]cc1 + [C]#N | 560
C-H: CC#CC=CC(=O)Cc1c[c]c(C#N)cc1 + hydrogen atom ([H]) | 479
C-H: CC#CC=CC(=O)Cc1[c]cc(C#N)cc1 + hydrogen atom ([H]) | 474
C-H: CC#CC=[C]C(=O)Cc1ccc(C#N)cc1 + hydrogen atom ([H]) | 468
C-C: [CH]=CC#CC + N#Cc1ccc(C[C]=O)cc1 | 415
C-H: CC#C[C]=CC(=O)Cc1ccc(C#N)cc1 + hydrogen atom ([H]) | 413
C-C: [CH2]C(=O)C=CC#CC + N#Cc1cc[c]cc1 | 405
C-H: [CH2]C#CC=CC(=O)Cc1ccc(C#N)cc1 + hydrogen atom ([H]) | 363
C-H: CC#CC=CC(=O)[CH]c1ccc(C#N)cc1 + hydrogen atom ([H]) | 355
C-C: CC#CC=C[C]=O + [CH2]c1ccc(C#N)cc1 | 294